## Reaction energies (computed, isolated molecules, 298.15 K, ±0.7 kcal/mol)

| reaction | type | heat of reaction (kcal/mol) |
| --- | --- | --- |
| CC#CC(C)(OC)OC + methane (C) ⇌ propyne (C#CC) + COC(C)(C)OC | exchange of groups with methane | 1.2 |
| CC#CC(CBr)(OC)OC + chlorine (ClCl) ⇌ CC#CC(OC)(OC)C(Cl)Br + hydrogen chloride (Cl) | chlorination of a saturated carbon | -23.7 |
| CC#CCC(F)(OC)OC + hydrogen ([H][H]) ⇌ CC=CCC(F)(OC)OC | hydrogenation of the C#C bond to C=C | -39.1 |
| CC#CCC(OC)(OC)[Si](C)(C)C + chlorine (ClCl) ⇌ CC#CC(Cl)C(OC)(OC)[Si](C)(C)C + hydrogen chloride (Cl) | chlorination of a saturated carbon | -25.4 |
| CC#CCC(OC)OC + hydrogen ([H][H]) ⇌ CC=CCC(OC)OC | hydrogenation of the C#C bond to C=C | -38.8 |
| CCC(CC(C)=O)(OC)OC + hydrogen cyanide (C#N) ⇌ CCC(CC(C)(O)C#N)(OC)OC | addition of hydrogen cyanide to the carbonyl group | -10.9 |
| CCC(CCCO)(OC)OC ⇌ C=CCC(CC)(OC)OC + water (O) | loss of water | 8.5 |
| CCC(Cc1ccccc1)(OC)OC + chlorine (ClCl) ⇌ CCC(Cc1cccc(Cl)c1)(OC)OC + hydrogen chloride (Cl) | chlorination of the aromatic ring | -29.8 |